## Effects of one substituent (calculated, isolated molecules, 298.15 K, from a machine-learned potential, ±0.5 kcal/mol)

### Bond dissociation enthalpy

substituent: molecule; product; bond dissociation enthalpy (kcal/mol)
fluoro: O=[N+]([O-])COCF; [CH2][N+](=O)[O-] + [O]CF; 83.3
carbamoyl: NC(=O)COC[N+](=O)[O-]; NC(=O)C[O] + [CH2][N+](=O)[O-]; 85.0
hydroxy: O=[N+]([O-])COCO; [CH2][N+](=O)[O-] + [O]CO; 85.9
formyl: O=CCOC[N+](=O)[O-]; [O]CC=O + [CH2][N+](=O)[O-]; 86.3
tert-butyl: CC(C)(C)COC[N+](=O)[O-]; CC(C)(C)C[O] + [CH2][N+](=O)[O-]; 86.6
amino: NCOC[N+](=O)[O-]; NC[O] + [CH2][N+](=O)[O-]; 86.7
dimethylamino: CN(C)COC[N+](=O)[O-]; CN(C)C[O] + [CH2][N+](=O)[O-]; 86.7
isopropyl: CC(C)COC[N+](=O)[O-]; CC(C)C[O] + [CH2][N+](=O)[O-]; 87.0
aminomethyl: NCCOC[N+](=O)[O-]; NCC[O] + [CH2][N+](=O)[O-]; 87.2
vinyl: C=CCOC[N+](=O)[O-]; C=CC[O] + [CH2][N+](=O)[O-]; 87.4
ethynyl: C#CCOC[N+](=O)[O-]; C#CC[O] + [CH2][N+](=O)[O-]; 87.8
acetamido: CC(=O)NCOC[N+](=O)[O-]; CC(=O)NC[O] + [CH2][N+](=O)[O-]; 88.4

substituent: molecule; product; bond dissociation enthalpy (kcal/mol)
methylthio: CSc1cccc(C(=O)NCN(C)C)c1; CSc1cccc(C(=O)[N]CN(C)C)c1 + [H]; 105.6
H: CN(C)CNC(=O)c1ccccc1; CN(C)C[N]C(=O)c1ccccc1 + [H]; 106.0
tert-butyl: CN(C)CNC(=O)c1cccc(C(C)(C)C)c1; CN(C)C[N]C(=O)c1cccc(C(C)(C)C)c1 + [H]; 106.0
isopropyl: CC(C)c1cccc(C(=O)NCN(C)C)c1; CC(C)c1cccc(C(=O)[N]CN(C)C)c1 + [H]; 106.2
amino: CN(C)CNC(=O)c1cccc(N)c1; CN(C)C[N]C(=O)c1cccc(N)c1 + [H]; 106.2
chloro: CN(C)CNC(=O)c1cccc(Cl)c1; CN(C)C[N]C(=O)c1cccc(Cl)c1 + [H]; 106.2
bromo: CN(C)CNC(=O)c1cccc(Br)c1; CN(C)C[N]C(=O)c1cccc(Br)c1 + [H]; 106.3
cyclopropyl: CN(C)CNC(=O)c1cccc(C2CC2)c1; CN(C)C[N]C(=O)c1cccc(C2CC2)c1 + [H]; 106.3
hydroxymethyl: CN(C)CNC(=O)c1cccc(CO)c1; CN(C)C[N]C(=O)c1cccc(CO)c1 + [H]; 106.3
carbamoyl: CN(C)CNC(=O)c1cccc(C(N)=O)c1; CN(C)C[N]C(=O)c1cccc(C(N)=O)c1 + [H]; 106.4
trifluoromethyl: CN(C)CNC(=O)c1cccc(C(F)(F)F)c1; CN(C)C[N]C(=O)c1cccc(C(F)(F)F)c1 + [H]; 106.6
fluoro: CN(C)CNC(=O)c1cccc(F)c1; CN(C)C[N]C(=O)c1cccc(F)c1 + [H]; 106.6

### Deprotonation enthalpy

substituent: molecule; product; deprotonation enthalpy (kcal/mol)
nitro: O=C1CC([N+](=O)[O-])CN1C1CC1; O=C1[CH-]C([N+](=O)[O-])CN1C1CC1; 353.7
cyano: N#CC1CC(=O)N(C2CC2)C1; N#CC1[CH-]C(=O)N(C2CC2)C1; 360.0
fluoro: O=C1CC(F)CN1C1CC1; O=C1[CH-]C(F)CN1C1CC1; 361.1
formyl: O=CC1CC(=O)N(C2CC2)C1; O=CC1[CH-]C(=O)N(C2CC2)C1; 361.8
methylthio: CSC1CC(=O)N(C2CC2)C1; CSC1[CH-]C(=O)N(C2CC2)C1; 362.6
trifluoromethyl: O=C1CC(C(F)(F)F)CN1C1CC1; O=C1[CH-]C(C(F)(F)F)CN1C1CC1; 363.2
hydroxy: O=C1CC(O)CN1C1CC1; O=C1[CH-]C(O)CN1C1CC1; 363.3
phenyl: O=C1CC(c2ccccc2)CN1C1CC1; O=C1[CH-]C(c2ccccc2)CN1C1CC1; 368.1
amino: NC1CC(=O)N(C2CC2)C1; NC1[CH-]C(=O)N(C2CC2)C1; 369.2
hydroxymethyl: O=C1CC(CO)CN1C1CC1; O=C1[CH-]C(CO)CN1C1CC1; 369.9
vinyl: C=CC1CC(=O)N(C2CC2)C1; C=CC1[CH-]C(=O)N(C2CC2)C1; 370.1
methyl: CC1CC(=O)N(C2CC2)C1; CC1[CH-]C(=O)N(C2CC2)C1; 373.1